# Enthalpies of homolysis of CN(C)CC(O)(C#N)c1ccc(N)cc1 (computed, gas phase, 298.15 K, some bonds left out, ±3 kJ/mol)

bond  radicals formed                       enthalpy of homolysis (kJ/mol)
C-C   [CH2]N(C)C + N#C[C](O)c1ccc(N)cc1     259
C-O   CN(C)C[C](C#N)c1ccc(N)cc1 + [OH]      317
C-N   [CH3] + C[N]CC(O)(C#N)c1ccc(N)cc1     328
C-N   C[N]C + [CH2]C(O)(C#N)c1ccc(N)cc1     351
C-C   CN(C)C[C](O)C#N + Nc1cc[c]cc1         376
N-H   CN(C)CC(O)(C#N)c1ccc([NH])cc1 + [H]   383
C-H   [CH2]N(C)CC(O)(C#N)c1ccc(N)cc1 + [H]  391
C-H   CN(C)[CH]C(O)(C#N)c1ccc(N)cc1 + [H]   399
C-C   CN(C)C[C](O)c1ccc(N)cc1 + [C]#N       420
C-N   CN(C)CC(O)(C#N)c1cc[c]cc1 + [NH2]     438
C-H   CN(C)CC(O)(C#N)c1[c]cc(N)cc1 + [H]    473
C-H   CN(C)CC(O)(C#N)c1c[c]c(N)cc1 + [H]    474